Reaction energies, calculated (isolated molecules, 298.15 K, ±0.03 eV):

| reaction | type | reaction enthalpy (eV) |
| --- | --- | --- |
| CSc1cccc(C=CCNC(C)=O)c1 + C = CC=Cc1cccc(SC)c1 + CNC(C)=O | exchange of groups with methane | 0.199 |
| CSc1cccc(C=CCNC(C)=O)c1 + O = CSc1cccc(CC(O)CNC(C)=O)c1 | addition of water to the C=C bond | -0.507 |
| O=[N+]([O-])c1cccnc1Cl + O[N+](=O)[O-] = O=[N+]([O-])c1cnc(Cl)c([N+](=O)[O-])c1 + O | nitration of the aromatic ring with nitric acid | -1.062 |
| O=[N+]([O-])c1cccnc1Cl + O[N+](=O)[O-] = O=[N+]([O-])c1ccnc(Cl)c1[N+](=O)[O-] + O | nitration of the aromatic ring with nitric acid | -0.844 |
| CC(CS)CCl + O = CC(CO)CS + Cl | exchange of chlorine for hydroxyl | 0.296 |
| CC(CS)CCl + C = CCCS + CCCl | exchange of groups with methane | 0.217 |
| O=CC=CC=Cc1ccc(Cl)cc1 + ClCl = O=CC=CC=Cc1ccc(Cl)c(Cl)c1 + Cl | chlorination of the aromatic ring | -1.169 |
| O=CC=CC=Cc1ccc(Cl)cc1 + OO = O=C(O)C=CC=Cc1ccc(Cl)cc1 + O | oxidation of the C(=O)-H group with hydrogen peroxide | -3.766 |